## Computed bond strengths (gas phase, 298.15 K, machine-learned potential, ±0.5 kcal/mol)

### C#CCNC(=O)OCC

| bond | radicals formed | bond dissociation enthalpy (kcal/mol) |
| --- | --- | --- |
| C-H | [C]#CCNC(=O)OCC + hydrogen atom ([H]) | 133.2 |
| C-C | [C]#C + [CH2]NC(=O)OCC | 116.1 |
| N-H | C#CC[N]C(=O)OCC + hydrogen atom ([H]) | 108.4 |
| C-H | C#CCNC(=O)OC[CH2] + hydrogen atom ([H]) | 102.9 |
| C-N | C#CC[NH] + CCO[C]=O | 100.9 |
| C-O | C#CCN[C]=O + CC[O] | 99.4 |
| C-H | C#CCNC(=O)O[CH]C + hydrogen atom ([H]) | 97.8 |
| C-C | C#CCNC(=O)O[CH2] + methyl radical ([CH3]) | 90.2 |
| C-O | C#CCNC([O])=O + ethyl radical ([CH2]C) | 90.1 |
| C-N | C#C[CH2] + CCOC([NH])=O | 82.2 |
| C-H | C#C[CH]NC(=O)OCC + hydrogen atom ([H]) | 81.9 |

### C#CCNC(=O)OCO

| bond | radicals formed | bond dissociation enthalpy (kcal/mol) |
| --- | --- | --- |
| C-H | [C]#CCNC(=O)OCO + hydrogen atom ([H]) | 133.4 |
| C-C | [C]#C + [CH2]NC(=O)OCO | 116.3 |
| N-H | C#CC[N]C(=O)OCO + hydrogen atom ([H]) | 109.7 |
| O-H | C#CCNC(=O)OC[O] + hydrogen atom ([H]) | 107.6 |
| C-N | C#CC[NH] + O=[C]OCO | 103.0 |
| C-O | C#CCNC(=O)O[CH2] + hydroxyl radical ([OH]) | 101.4 |
| C-O | C#CCN[C]=O + [O]CO | 99.2 |
| C-H | C#CCNC(=O)O[CH]O + hydrogen atom ([H]) | 98.2 |
| C-O | C#CCNC([O])=O + [CH2]O | 94.4 |
| C-N | C#C[CH2] + [NH]C(=O)OCO | 83.6 |
| C-H | C#C[CH]NC(=O)OCO + hydrogen atom ([H]) | 82.4 |

### C#CCNC(=O)OCS

| bond | radicals formed | bond dissociation enthalpy (kcal/mol) |
| --- | --- | --- |
| C-H | [C]#CCNC(=O)OCS + hydrogen atom ([H]) | 133.4 |
| C-C | [C]#C + [CH2]NC(=O)OCS | 116.2 |
| N-H | C#CC[N]C(=O)OCS + hydrogen atom ([H]) | 109.2 |
| C-N | C#CC[NH] + O=[C]OCS | 102.4 |
| C-O | C#CCN[C]=O + [O]CS | 99.0 |
| C-H | C#CCNC(=O)O[CH]S + hydrogen atom ([H]) | 97.1 |
| S-H | C#CCNC(=O)OC[S] + hydrogen atom ([H]) | 87.9 |
| C-O | C#CCNC([O])=O + [CH2]S | 84.1 |
| C-N | C#C[CH2] + [NH]C(=O)OCS | 83.1 |
| C-H | C#C[CH]NC(=O)OCS + hydrogen atom ([H]) | 82.3 |
| C-S | C#CCNC(=O)O[CH2] + sulfanyl radical ([SH]) | 74.9 |